Isomers (computed, isolated molecules, 298.15 K)

**C7H15NSi (±0.4 kcal/mol)**

{"isomer": "C[Si](C)(C)CCCC#N", "delta_h_relative_to_the_lowest_isomer_listed_kcal_per_mol": 0.0}
{"isomer": "C/C=C/C=N\\[Si](C)(C)C", "delta_h_relative_to_the_lowest_isomer_listed_kcal_per_mol": 6.6}
{"isomer": "C/N=C/C=C/[Si](C)(C)C", "delta_h_relative_to_the_lowest_isomer_listed_kcal_per_mol": 20.8}
{"isomer": "CC(C)(C)[C@@H](C#N)C[SiH3]", "delta_h_relative_to_the_lowest_isomer_listed_kcal_per_mol": 27.0}
{"isomer": "CC(C)(C)C[C@@H]([SiH3])C#N", "delta_h_relative_to_the_lowest_isomer_listed_kcal_per_mol": 27.6}
{"isomer": "C=CC/N=C/[Si](C)(C)C", "delta_h_relative_to_the_lowest_isomer_listed_kcal_per_mol": 30.3}
{"isomer": "C=C[C@@H]([SiH3])N/C=C/CC", "delta_h_relative_to_the_lowest_isomer_listed_kcal_per_mol": 60.9}
{"isomer": "C=CC/C=C/N(C)C[SiH3]", "delta_h_relative_to_the_lowest_isomer_listed_kcal_per_mol": 68.0}

**C4H7BrOS (±0.17 kcal/mol)**

{"isomer": "S[C@@H]1C[C@@H](Br)CO1", "delta_h_relative_to_the_lowest_isomer_listed_kcal_per_mol": 0.0}
{"isomer": "S[C@@H]1C[C@H](Br)CO1", "delta_h_relative_to_the_lowest_isomer_listed_kcal_per_mol": 0.2}

**C7H8N2O (±0.5 kcal/mol)**

{"isomer": "N#C/C(=C/C(N)=O)C1CC1", "delta_h_relative_to_the_lowest_isomer_listed_kcal_per_mol": 0.0}
{"isomer": "CC(=O)NC1=C[C@@H](C#N)C1", "delta_h_relative_to_the_lowest_isomer_listed_kcal_per_mol": 2.0}
{"isomer": "N#CCC1=C[C@@H](C(N)=O)C1", "delta_h_relative_to_the_lowest_isomer_listed_kcal_per_mol": 2.1}
{"isomer": "CC(=O)N[C@@H]1C=C(C#N)C1", "delta_h_relative_to_the_lowest_isomer_listed_kcal_per_mol": 5.7}

**C3H5BrO2 (±0.16 kcal/mol)**

{"isomer": "OC/C(O)=C/Br", "delta_h_relative_to_the_lowest_isomer_listed_kcal_per_mol": 0.0}
{"isomer": "OC/C(O)=C\\Br", "delta_h_relative_to_the_lowest_isomer_listed_kcal_per_mol": 3.1}

**C10H15N (±0.2 kcal/mol)**

{"isomer": "C=C[C@@H](C#CC)N/C=C/CC", "delta_h_relative_to_the_lowest_isomer_listed_kcal_per_mol": 0.0}
{"isomer": "C=C[C@@H](C#CC)N/C=C\\CC", "delta_h_relative_to_the_lowest_isomer_listed_kcal_per_mol": 0.4}

**C5H5ClO2 (±0.18 kcal/mol)**

{"isomer": "O=CC(C=O)/C=C\\Cl", "delta_h_relative_to_the_lowest_isomer_listed_kcal_per_mol": 0.0}
{"isomer": "O=CC(C=O)/C=C/Cl", "delta_h_relative_to_the_lowest_isomer_listed_kcal_per_mol": 2.3}

**C11H17N5O5S3 (±1 kcal/mol)**

{"isomer": "NS(=O)(=O)/C(=N\\c1cn[nH]c1S(N)(=O)=O)[C@@]12CCCC[C@@H]1SCO2", "delta_h_relative_to_the_lowest_isomer_listed_kcal_per_mol": 0.0}
{"isomer": "COC(=O)[C@@H](N[C@]1(OC)CCSCS1)S(=O)(=O)Nc1cnnnc1", "delta_h_relative_to_the_lowest_isomer_listed_kcal_per_mol": 28.7}

**C13H15NO2 (±0.3 kcal/mol)**

{"isomer": "N#Cc1ccc([C@@H](O)[C@@H](O)CC2CC2)cc1", "delta_h_relative_to_the_lowest_isomer_listed_kcal_per_mol": 0.0}
{"isomer": "N#Cc1ccc([C@@H](O)[C@H](O)CC2CC2)cc1", "delta_h_relative_to_the_lowest_isomer_listed_kcal_per_mol": 0.8}